Acidities, computed (isolated molecules, 298.15 K, machine-learned potential, ±0.5 kcal/mol):

C=CC(Br)OC(=O)CN(C)C:

ion formed	atom	deprotonation enthalpy (kcal/mol)
C=CC(Br)OC(=O)[CH-]N(C)C	C	353.9

C=CC(Br)OC(C)=O:

ion formed	atom	deprotonation enthalpy (kcal/mol)
C=CC(Br)OC([CH2-])=O	C	356.0

C=CC(C#CC)OC(=O)CCN:

ion formed	atom	deprotonation enthalpy (kcal/mol)
C=CC(C#CC)OC(=O)[CH-]CN	C	363.4
C=CC(C#CC)OC(=O)CC[NH-]	N	388.7

C=CC(C#CC)OC(=O)Cc1ccc(C)cc1:

ion formed	atom	deprotonation enthalpy (kcal/mol)
C=CC(C#CC)OC(=O)[CH-]c1ccc(C)cc1	C	350.8

C=CC(C#CC)OC(=O)Cc1ccco1:

ion formed	atom	deprotonation enthalpy (kcal/mol)
C=CC(C#CC)OC(=O)[CH-]c1ccco1	C	349.2

C=CC(C#N)OC(=O)COC(F)(F)F:

ion formed	atom	deprotonation enthalpy (kcal/mol)
C=CC(C#N)OC(=O)[CH-]OC(F)(F)F	C	344.3
C=C[C-](C#N)OC(=O)COC(F)(F)F	C	344.6

C=CC(C#N)OC(C)=O:

ion formed	atom	deprotonation enthalpy (kcal/mol)
C=C[C-](C#N)OC(C)=O	C	351.2
C=CC(C#N)OC([CH2-])=O	C	357.7

C=CC(C)OC(=O)Cc1ccc(C(F)(F)F)cc1:

ion formed	atom	deprotonation enthalpy (kcal/mol)
C=CC(C)OC(=O)[CH-]c1ccc(C(F)(F)F)cc1	C	341.2

C=CC(C=C)OC(C)=O:

ion formed	atom	deprotonation enthalpy (kcal/mol)
C=CC(C=C)OC([CH2-])=O	C	368.1

C=CC(C=O)OC(=O)CCCO:

ion formed	atom	deprotonation enthalpy (kcal/mol)
C=C[C-](C=O)OC(=O)CCCO	C	339.9
C=CC(C=O)OC(=O)[CH-]CCO	C	350.9
C=CC(C=O)OC(=O)CCC[O-]	O	370.2

C=CC(C=O)OC(=O)CCO:

ion formed	atom	deprotonation enthalpy (kcal/mol)
C=C[C-](C=O)OC(=O)CCO	C	339.4
C=CC(C=O)OC(=O)[CH-]CO	C	356.7
C=CC(C=O)OC(=O)CC[O-]	O	362.4

C=CC(C=O)OC(=O)Cc1ccc(N)cc1:

ion formed	atom	deprotonation enthalpy (kcal/mol)
C=C[C-](C=O)OC(=O)Cc1ccc(N)cc1	C	342.6
C=CC(C=O)OC(=O)[CH-]c1ccc(N)cc1	C	346.0
C=CC(C=O)OC(=O)Cc1ccc([NH-])cc1	N	358.7